# Tautomeric equilibria, calculated (gas phase, 298.15 K, from a machine-learned potential, ±0.02 eV)

tautomer A,tautomer B,ΔH (A to B) (eV),ΔG (A to B) (eV)
C=C(O)C=CC=C1C=CCC(S)=C1,CC(=O)CC=Cc1cccc(S)c1,-1.255,-1.297
CC(O)=CC=Cc1cccc(S)c1,CC(=O)CC=Cc1cccc(S)c1,-0.215,-0.225
CC(=O)CC=CC1=CC(=S)C=CC1,CC(=O)CC=Cc1cccc(S)c1,-0.791,-0.817
CC(=O)C=CC=C1C=CCC(S)=C1,CC(=O)CC=Cc1cccc(S)c1,-0.810,-0.825